Tautomeric equilibria (computed, gas phase, 298.15 K, ±0.3 to 0.8 kcal/mol)

tautomer A,tautomer B,ΔH (A to B) (kcal/mol),ΔG (A to B) (kcal/mol),B at equilibrium (%)
OCC=C1N=c2cnc(OC(F)(F)F)cc2=CN1,OCCc1ncc2cc(OC(F)(F)F)ncc2n1,-30.7,-30.6,>99
OCC=C1N=Cc2cc(OC(F)(F)F)ncc2N1,OCCc1ncc2cc(OC(F)(F)F)ncc2n1,-15.2,-14.9,>99
C=CC(C)=C(O)O,C=CC(C)C(=O)O,-19.5,-18.9,>99
C=C(O)OCC(N)CC(C)C,CC(=O)OCC(N)CC(C)C,-25.8,-27.4,>99
SC(=NBr)NC1CC1,S=C(NBr)NC1CC1,-3.2,-3.2,>99
SC(=NC1CC1)NBr,S=C(NBr)NC1CC1,-11.1,-10.7,>99